Conformers, computed (gas phase, atoms numbered as in the SMILES, hydrogens last, ±0.1 kcal/mol)

C[Si](C)(C)[C@H]1CC[C@H]2CNC[C@]21S(=O)(=O)Nc1ccccc1:

conformer: shape | ΔE (kcal/mol)
1: C1-Si2-C5-C6 34°; C11-C12-S13-O14 -179°; C12-S13-N16-C17 -78°; S13-N16-C17-C18 -53° | 0.00
2: C1-Si2-C5-C6 -119°; C11-C12-S13-O14 83°; C12-S13-N16-C17 -68°; S13-N16-C17-C18 -54° | 0.02
3: C1-Si2-C5-C6 140°; C11-C12-S13-O14 62°; C12-S13-N16-C17 60°; S13-N16-C17-C18 -129° | 0.06
4: C1-Si2-C5-C6 -12°; C11-C12-S13-O14 78°; C12-S13-N16-C17 72°; S13-N16-C17-C18 47° | 0.49
5: C1-Si2-C5-C6 -123°; C11-C12-S13-O14 -152°; C12-S13-N16-C17 76°; S13-N16-C17-C18 -134° | 1.21

C[Si](C)(C)[C@H]1CC[C@H]2CNC[C@@]21S(=O)(=O)Nc1ccccc1:

1: C1-Si2-C5-C6 62°; C11-C12-S13-O14 171°; C12-S13-N16-C17 -70°; S13-N16-C17-C18 149° | 0.00
2: C1-Si2-C5-C6 60°; C11-C12-S13-O14 58°; C12-S13-N16-C17 -85°; S13-N16-C17-C18 154° | 0.43
3: C1-Si2-C5-C6 178°; C11-C12-S13-O14 178°; C12-S13-N16-C17 -178°; S13-N16-C17-C18 -64°; hydrogen bond N16-H···N10 2.02 Å | 0.85
4: C1-Si2-C5-C6 -55°; C11-C12-S13-O14 175°; C12-S13-N16-C17 -172°; S13-N16-C17-C18 140°; hydrogen bond N16-H···N10 1.94 Å | 0.88

C[Si](C)(C)[C@H]1CC[C@@H]2CNC[C@]21S(=O)(=O)Nc1ccccc1:

1: C1-Si2-C5-C6 -62°; C11-C12-S13-O14 -42°; C12-S13-N16-C17 -71°; S13-N16-C17-C18 130° | 0.00
2: C1-Si2-C5-C6 -60°; C11-C12-S13-O14 -179°; C12-S13-N16-C17 -94°; S13-N16-C17-C18 149°; hydrogen bond N16-H···N10 2.27 Å | 1.33
3: C1-Si2-C5-C6 177°; C11-C12-S13-O14 54°; C12-S13-N16-C17 177°; S13-N16-C17-C18 -119°; hydrogen bond N16-H···N10 2.02 Å | 2.33
4: C1-Si2-C5-C6 176°; C11-C12-S13-O14 58°; C12-S13-N16-C17 173°; S13-N16-C17-C18 -148°; hydrogen bond N16-H···N10 1.92 Å | 2.36

C[Si](C)(C)[C@H]1CC[C@@H]2CNC[C@@]21S(=O)(=O)Nc1ccccc1:

1: C1-Si2-C5-C6 -59°; C11-C12-S13-O14 175°; C12-S13-N16-C17 81°; S13-N16-C17-C18 54° | 0.00
2: C1-Si2-C5-C6 61°; C11-C12-S13-O14 60°; C12-S13-N16-C17 -72°; S13-N16-C17-C18 -38° | 0.13
3: C1-Si2-C5-C6 174°; C11-C12-S13-O14 176°; C12-S13-N16-C17 -74°; S13-N16-C17-C18 -45° | 0.47
4: C1-Si2-C5-C6 175°; C11-C12-S13-O14 174°; C12-S13-N16-C17 -165°; S13-N16-C17-C18 144°; hydrogen bond N16-H···N10 1.99 Å | 1.87